Electron affinities of radicals (computed, gas phase, 298.15 K, machine-learned potential, ±2 kJ/mol):

radical: anion, electron affinity (kJ/mol)
- CC(C)CCC(C)C[O]: CC(C)CCC(C)C[O-], 187.0
- [CH2]C(=O)ONCOC(F)(F)F: [CH2-]C(=O)ONCOC(F)(F)F, 223.2
- CC(C)(C)c1cnccc1[S]: CC(C)(C)c1cnccc1[S-], 281.1